**Acidities, calculated (gas phase, 298.15 K, from a machine-learned potential, ±0.5 kcal/mol)**

**CC#CC(O)=CC(C)=O**

ion formed: atom, deprotonation enthalpy (kcal/mol)
- CC#CC([O-])=CC(C)=O: O, 341.0

**CN(C)CC=CCN**

- CN(C)CC=CC[NH-]: N, 392.0

**N#CNC1CC1CCO**

- N#C[N-]C1CC1CCO: N, 341.1

**N#CCNC(=O)C(N)C(N)=O**

- N#CC[N-]C(=O)C(N)C(N)=O: N, 334.2
- N#CCNC(=O)[C-](N)C(N)=O: C, 340.7
- N#CCNC(=O)C(N)C([NH-])=O: N, 346.9
- N#C[CH-]NC(=O)C(N)C(N)=O: C, 357.5

**O=C(CCc1ccccc1)NCO**

- O=C(CCc1ccccc1)[N-]CO: N, 349.9
- O=C(CCc1ccccc1)NC[O-]: O, 361.7
- O=C([CH-]Cc1ccccc1)NCO: C, 362.2

**N#CCNCN**

- N#C[CH-]NCN: C, 369.7
- N#CC[N-]CN: N, 372.4
- N#CCNC[NH-]: N, 380.9